Tautomers (calculated, isolated molecules, 298.15 K, from a machine-learned potential, ±0.02 eV):

{"tautomer_a": "O=CC1CCCC(=[N+]([O-])O)N1", "tautomer_b": "O=CC1CCCC([N+](=O)[O-])N1", "delta_h_a_to_b_ev": -0.486, "delta_g_a_to_b_ev": -0.443}
{"tautomer_a": "[O-][N+](O)=C1CCCC(=CO)N1", "tautomer_b": "O=CC1CCCC([N+](=O)[O-])N1", "delta_h_a_to_b_ev": -0.628, "delta_g_a_to_b_ev": -0.572}
{"tautomer_a": "O=[N+]([O-])C1CCCC(=CO)N1", "tautomer_b": "O=CC1CCCC([N+](=O)[O-])N1", "delta_h_a_to_b_ev": -0.346, "delta_g_a_to_b_ev": -0.327}
{"tautomer_a": "C=CCNC(O)=NCSC", "tautomer_b": "C=CCNC(=O)NCSC", "delta_h_a_to_b_ev": -0.613, "delta_g_a_to_b_ev": -0.610}
{"tautomer_a": "C=CCN=C(O)NCSC", "tautomer_b": "C=CCNC(=O)NCSC", "delta_h_a_to_b_ev": -0.699, "delta_g_a_to_b_ev": -0.709}
{"tautomer_a": "C=C(O)c1cc(OC(C)=O)[nH]n1", "tautomer_b": "CC(=O)Oc1cc(C(C)=O)n[nH]1", "delta_h_a_to_b_ev": -0.446, "delta_g_a_to_b_ev": -0.485}
{"tautomer_a": "C=C(O)Oc1cc(C(=C)O)[nH]n1", "tautomer_b": "CC(=O)Oc1cc(C(C)=O)n[nH]1", "delta_h_a_to_b_ev": -1.615, "delta_g_a_to_b_ev": -1.675}
{"tautomer_a": "C=C(O)C1C=C(OC(C)=O)N=N1", "tautomer_b": "CC(=O)Oc1cc(C(C)=O)n[nH]1", "delta_h_a_to_b_ev": -1.782, "delta_g_a_to_b_ev": -1.800}
{"tautomer_a": "C=C(O)c1cc(OC(C)=O)n[nH]1", "tautomer_b": "CC(=O)Oc1cc(C(C)=O)n[nH]1", "delta_h_a_to_b_ev": -0.500, "delta_g_a_to_b_ev": -0.519}
{"tautomer_a": "N=C(O)c1cccc(NCCN)c1", "tautomer_b": "NCCNc1cccc(C(N)=O)c1", "delta_h_a_to_b_ev": -0.514, "delta_g_a_to_b_ev": -0.525}
{"tautomer_a": "COC(O)=CC(C)C", "tautomer_b": "COC(=O)CC(C)C", "delta_h_a_to_b_ev": -1.126, "delta_g_a_to_b_ev": -1.122}
{"tautomer_a": "COc1cccc(C(=N)O)c1", "tautomer_b": "COc1cccc(C(N)=O)c1", "delta_h_a_to_b_ev": -0.507, "delta_g_a_to_b_ev": -0.518}